Enthalpies of homolysis, calculated (gas phase, 298.15 K, machine-learned potential, ±0.4 kcal/mol):

**C#CC[SiH2]C**

| bond | radicals formed | enthalpy of homolysis (kcal/mol) |
| --- | --- | --- |
| C-C | [C]#C + [CH2][SiH2]C | 124.4 |
| C-Si | C#C[CH2] + C[SiH2] | 78.8 |
| C-Si | C#CC[SiH2] + methyl radical, [CH3] | 91.3 |
| C-H | [C]#CC[SiH2]C + hydrogen atom, [H] | 131.4 |
| C-H | C#C[CH][SiH2]C + hydrogen atom, [H] | 88.3 |
| Si-H | C#CC[SiH]C + hydrogen atom, [H] | 93.6 |
| C-H | C#CC[SiH2][CH2] + hydrogen atom, [H] | 101.5 |

**C#CC[SiH2]C#C**

| bond | radicals formed | enthalpy of homolysis (kcal/mol) |
| --- | --- | --- |
| C-C | [C]#C + C#C[SiH2][CH2] | 124.2 |
| C-Si | C#C[CH2] + C#C[SiH2] | 77.1 |
| C-Si | C#CC[SiH2] + [C]#C | 129.5 |
| C-H | [C]#CC[SiH2]C#C + hydrogen atom, [H] | 132.1 |
| C-H | C#C[CH][SiH2]C#C + hydrogen atom, [H] | 89.0 |
| Si-H | C#CC[SiH]C#C + hydrogen atom, [H] | 92.5 |
| C-H | [C]#C[SiH2]CC#C + hydrogen atom, [H] | 131.6 |

**C#CC[SiH2]CSC**

| bond | radicals formed | enthalpy of homolysis (kcal/mol) |
| --- | --- | --- |
| C-C | [C]#C + [CH2][SiH2]CSC | 124.6 |
| C-Si | C#C[CH2] + CSC[SiH2] | 79.7 |
| C-Si | C#CC[SiH2] + [CH2]SC | 81.6 |
| C-S | C#CC[SiH2][CH2] + C[S] | 71.1 |
| C-S | C#CC[SiH2]C[S] + methyl radical, [CH3] | 71.3 |
| C-H | [C]#CC[SiH2]CSC + hydrogen atom, [H] | 131.3 |
| C-H | C#C[CH][SiH2]CSC + hydrogen atom, [H] | 89.1 |
| Si-H | C#CC[SiH]CSC + hydrogen atom, [H] | 93.5 |
| C-H | C#CC[SiH2][CH]SC + hydrogen atom, [H] | 88.5 |
| C-H | C#CC[SiH2]CS[CH2] + hydrogen atom, [H] | 93.9 |

**C#CC[SiH2]OC**

| bond | radicals formed | enthalpy of homolysis (kcal/mol) |
| --- | --- | --- |
| C-C | [C]#C + [CH2][SiH2]OC | 124.3 |
| C-Si | C#C[CH2] + CO[SiH2] | 80.1 |
| O-Si | C#CC[SiH2] + methoxy radical, C[O] | 115.5 |
| C-O | C#CC[SiH2][O] + methyl radical, [CH3] | 94.2 |
| C-H | [C]#CC[SiH2]OC + hydrogen atom, [H] | 131.2 |
| C-H | C#C[CH][SiH2]OC + hydrogen atom, [H] | 88.4 |
| Si-H | C#CC[SiH]OC + hydrogen atom, [H] | 93.9 |
| C-H | C#CC[SiH2]O[CH2] + hydrogen atom, [H] | 96.7 |